**Calculated vibrations of C=C[C@H](CC(=O)O)C[C@H](S)C=C, C9H14O2S (isolated molecules, harmonic)**

Frequencies (harmonic, cm-1): 21, 34, 52, 72, 89, 109, 124, 184, 208, 230, 283, 310, 325, 346, 379, 461, 494, 547, 563, 614, 640, 694, 703, 724, 833, 880, 897, 933, 939, 951, 977, 999, 1010, 1021, 1026, 1090, 1104, 1127, 1154, 1184, 1219, 1258, 1271, 1280, 1308, 1324, 1330, 1345, 1368, 1396, 1419, 1455, 1465, 1474, 1490, 1684, 1692, 1819, 2693, 3011, 3043, 3046, 3064, 3083, 3106, 3120, 3147, 3155, 3167, 3239, 3245, 3764
Zero-point energy: 134.1 kcal/mol
Entropy at 298.15 K (vibrations below 60 cm^-1 counted as 60): 500.5 J/(mol K)
Rotational constants (GHz): 1.359, 0.394, 0.362